## Calculated effects of one substituent (gas phase, 298.15 K, from a machine-learned potential, ±0.02 eV)

### Bond dissociation enthalpy

substituent	molecule	product	bond dissociation enthalpy (eV)
methylsulfonyl	CS(=O)(=O)CC(=O)c1cccc(S)c1	CS(=O)(=O)CC(=O)c1c[c]cc(S)c1 + [H]	4.901
acetoxy	CC(=O)OCC(=O)c1cccc(S)c1	CC(=O)OCC(=O)c1c[c]cc(S)c1 + [H]	4.905
methylthio	CSCC(=O)c1cccc(S)c1	CSCC(=O)c1c[c]cc(S)c1 + [H]	4.899
H	CC(=O)c1cccc(S)c1	CC(=O)c1c[c]cc(S)c1 + [H]	4.897
tert-butyl	CC(C)(C)CC(=O)c1cccc(S)c1	CC(C)(C)CC(=O)c1c[c]cc(S)c1 + [H]	4.894

substituent	molecule	product	bond dissociation enthalpy (eV)
dihydroxyboryl	N#CCC(=O)OC(=O)CB(O)O	[CH2]C#N + O=[C]OC(=O)CB(O)O	3.370
aminomethyl	N#CCC(=O)OC(=O)CCN	[CH2]C#N + NCCC(=O)O[C]=O	3.441
H	CC(=O)OC(=O)CC#N	CC(=O)O[C]=O + [CH2]C#N	3.448
hydroxy	N#CCC(=O)OC(=O)CO	[CH2]C#N + O=[C]OC(=O)CO	3.392
4-chlorophenyl	N#CCC(=O)OC(=O)Cc1ccc(Cl)cc1	[CH2]C#N + O=[C]OC(=O)Cc1ccc(Cl)cc1	3.491

### Proton affinity

substituent	molecule	product	proton affinity (eV)
acetyl	COC(=O)C(O)C(=O)OCC(C)=O	COC(=O)C(O)C(=[OH+])OCC(C)=O	8.877
methylsulfonyl	COC(=O)C(O)C(=O)OCS(C)(=O)=O	COC(=O)C(O)C(=[OH+])OCS(C)(=O)=O	8.502
phenyl	COC(=O)C(O)C(=O)OCc1ccccc1	COC(=O)C(O)C(=[OH+])OCc1ccccc1	8.933
methoxy	COCOC(=O)C(O)C(=O)OC	COCOC(=[OH+])C(O)C(=O)OC	8.860
methyl	CCOC(=O)C(O)C(=O)OC	CCOC(=[OH+])C(O)C(=O)OC	8.903